**Electron affinities of radicals, computed (gas phase, 298.15 K, ±0.6 kcal/mol)**

{"radical": "C[C](C=O)CC(C)C", "anion": "C[C-](C=O)CC(C)C", "electron_affinity_kcal_per_mol": 36.9}
{"radical": "C=Cc1cc(C(C)([CH]C#N)CC(F)F)cc2cc(SC)cnc12", "anion": "C=Cc1cc(C(C)([CH-]C#N)CC(F)F)cc2cc(SC)cnc12", "electron_affinity_kcal_per_mol": 48.2}
{"radical": "O=C([CH]c1ccco1)C(=O)CCO", "anion": "O=C([CH-]c1ccco1)C(=O)CCO", "electron_affinity_kcal_per_mol": 64.6}
{"radical": "O=C([CH]CO)C(=O)Cc1ccco1", "anion": "O=C([CH-]CO)C(=O)Cc1ccco1", "electron_affinity_kcal_per_mol": 65.0}